Calculated geometry (gas phase, Å, at the energy minimum)

35
C11H15ClN6O2
H -2.366 0.197 -2.396
C 0.734 1.271 -2.217
N -1.004 -1.572 -0.819
H -0.763 1.811 -4.324
C -2.453 -1.341 -1.069
H -2.824 -2.005 -1.844
N 1.163 -2.679 2.930
H -1.939 0.704 0.425
H 2.356 0.442 2.497
N -1.301 1.793 -3.467
C -0.390 -0.261 -0.714
H 1.423 1.661 -1.466
C 1.360 -1.473 2.406
N 0.617 -1.261 1.252
O 1.128 0.911 0.735
H 0.040 -2.030 0.929
C 2.233 -0.523 2.960
C -1.275 2.129 -1.039
C 2.899 -0.901 4.097
H -0.070 3.209 -2.439
C -0.466 2.192 -2.330
N -2.624 0.053 -1.422
H -0.578 -2.033 -1.613
Cl 3.452 -2.719 6.016
H 3.594 -0.247 4.600
H -2.209 2.683 -1.146
C 0.541 -0.134 0.498
H -0.694 2.602 -0.247
C 2.645 -2.183 4.590
N 1.813 -3.039 4.034
O 0.362 -0.069 -1.904
H 1.255 1.195 -3.171
H -2.063 2.449 -3.584
H -2.995 -1.541 -0.144
C -1.598 0.706 -0.615
SMILES: N[C@@H]1CO[C@]2(C(=O)Nc3ccc(Cl)nn3)NCN[C@@H]2C1

27
C8H13F3N2O
H 1.295 1.108 -2.255
C 0.576 0.373 2.051
H 0.731 0.878 4.031
N 0.184 0.257 3.448
C -0.529 -2.400 -1.421
H -0.065 -1.619 1.553
F 0.735 -2.837 -1.646
H 1.121 2.470 2.054
O 0.787 1.919 0.139
H -0.788 0.517 3.565
H -1.101 1.327 -0.410
C -0.374 -0.268 -2.551
H 1.627 0.083 1.979
C 0.152 -0.385 -0.236
H -0.230 1.924 -2.612
C -0.245 -0.604 1.208
C 0.218 1.079 -2.096
N -0.643 -1.018 -1.290
C 0.449 1.803 1.516
H 1.220 -0.615 -0.359
H -1.306 -0.151 -3.095
H 0.328 -0.811 -3.186
F -0.942 -3.029 -0.321
H -1.312 -0.393 1.325
H -0.583 2.148 1.672
F -1.257 -2.831 -2.453
C -0.049 1.074 -0.607
SMILES: N[C@@H]1CO[C@H]2CCN(C(F)(F)F)[C@@H]2C1